## Enthalpies of isomers (calculated, isolated molecules, 298.15 K)

### C2H7BN2O3S (±1.7 kJ/mol)

isomer: ΔH relative to the lowest isomer listed (kJ/mol)
CSNC(=O)NB(O)O: 0.0
OCNC(=S)NB(O)O: 29.2
CONC(=S)NB(O)O: 209.5

### C5H10N2O3 (±1.9 kJ/mol)

CC(=O)NC(=O)NCCO: 0.0
NCC(=O)NCCC(=O)O: 11.7
CC(=O)OCNC(=O)CN: 38.6
CC(=O)CNC(=O)OCN: 50.9
CC(=O)NC[C@H](C)[N+](=O)[O-]: 296.2
NC(=O)CCCC[N+](=O)[O-]: 297.0

### C14H17F3N4S (±4 kJ/mol)

CC(C)[C@H]1CC[C@@](Cc2cnc3snnc3n2)(C(F)(F)F)C1: 0.0
FC(F)[C@]1(F)c2nncnc2CC[C@H]1/N=C/[C@H]1CCCSC1: 117.4
NN[C@]12C[C@H](C#Cc3nnsc3F)CC[C@H]1CC[C@H]2C(F)F: 338.2

### C6H10O2S2 (±0.8 kJ/mol)

CS(=O)(=O)/C(=C/S)C1CC1: 0.0
CS(=O)(=O)/C(=C\S)C1CC1: 8.4